Conformers, calculated (gas phase, atoms numbered as in the SMILES, hydrogens last, ±0.004 eV):

N#CCO[N+](=O)[O-]:

conformer	shape	energy above the lowest (eV)
1	C2-C3-O4-N5 74°; C3-O4-N5-O6 -177°	0.000
2	C2-C3-O4-N5 -180°; C3-O4-N5-O6 0°	0.039

O=[N+]([O-])OCB(O)O:

conformer	shape	energy above the lowest (eV)
1	O1-N2-O4-C5 0°; N2-O4-C5-B6 -180°; O4-C5-B6-O7 1°; C5-B6-O7-H11 0°; C5-B6-O8-H12 180°; hydrogen bond O7-H···O4 2.26 Å	0.000
2	O1-N2-O4-C5 0°; N2-O4-C5-B6 68°; O4-C5-B6-O7 -161°; C5-B6-O7-H11 -177°; C5-B6-O8-H12 0°	0.057
3	O1-N2-O4-C5 -2°; N2-O4-C5-B6 -57°; O4-C5-B6-O7 -27°; C5-B6-O7-H11 178°; C5-B6-O8-H12 177°	0.167
4	O1-N2-O4-C5 -180°; N2-O4-C5-B6 -180°; O4-C5-B6-O7 2°; C5-B6-O7-H11 180°; C5-B6-O8-H12 -180°	0.225

O=[N+]([O-])OCC(F)F:

conformer	shape	energy above the lowest (eV)
1	O1-N2-O4-C5 179°; N2-O4-C5-C6 80°; O4-C5-C6-F7 62°	0.000
2	O1-N2-O4-C5 -179°; N2-O4-C5-C6 -179°; O4-C5-C6-F7 69°	0.023
3	O1-N2-O4-C5 -171°; N2-O4-C5-C6 95°; O4-C5-C6-F7 176°	0.035
4	O1-N2-O4-C5 180°; N2-O4-C5-C6 180°; O4-C5-C6-F7 -60°	0.075

O=[N+]([O-])OCC1CCC1:

conformer	shape	energy above the lowest (eV)
1	O1-N2-O4-C5 179°; N2-O4-C5-C6 -180°; O4-C5-C6-C7 173°	0.000
2	O1-N2-O4-C5 0°; N2-O4-C5-C6 -180°; O4-C5-C6-C7 54°	0.008
3	O1-N2-O4-C5 175°; N2-O4-C5-C6 -79°; O4-C5-C6-C7 -164°	0.028
4	O1-N2-O4-C5 -173°; N2-O4-C5-C6 84°; O4-C5-C6-C7 -84°	0.032
5	O1-N2-O4-C5 -175°; N2-O4-C5-C6 92°; O4-C5-C6-C7 55°	0.033

O=[N+]([O-])OCCO:

conformer	shape	energy above the lowest (eV)
1	O1-N2-O4-C5 -178°; N2-O4-C5-C6 177°; O4-C5-C6-O7 -66°; C5-C6-O7-H12 64°	0.000
2	O1-N2-O4-C5 -176°; N2-O4-C5-C6 82°; O4-C5-C6-O7 63°; C5-C6-O7-H12 -64°	0.020
3	O1-N2-O4-C5 8°; N2-O4-C5-C6 89°; O4-C5-C6-O7 -59°; C5-C6-O7-H12 -54°	0.068
4	O1-N2-O4-C5 3°; N2-O4-C5-C6 79°; O4-C5-C6-O7 67°; C5-C6-O7-H12 -168°	0.068
5	O1-N2-O4-C5 1°; N2-O4-C5-C6 178°; O4-C5-C6-O7 -73°; C5-C6-O7-H12 169°	0.071

O=[N+]([O-])OCCc1ccccc1:

conformer	shape	energy above the lowest (eV)
1	O1-N2-O4-C5 -176°; N2-O4-C5-C6 79°; O4-C5-C6-C7 178°; C5-C6-C7-C8 86°	0.000
2	O1-N2-O4-C5 0°; N2-O4-C5-C6 -179°; O4-C5-C6-C7 180°; C5-C6-C7-C8 -89°	0.007
3	O1-N2-O4-C5 -180°; N2-O4-C5-C6 177°; O4-C5-C6-C7 -68°; C5-C6-C7-C8 90°	0.016
4	O1-N2-O4-C5 6°; N2-O4-C5-C6 78°; O4-C5-C6-C7 60°; C5-C6-C7-C8 88°	0.023
5	O1-N2-O4-C5 11°; N2-O4-C5-C6 95°; O4-C5-C6-C7 -64°; C5-C6-C7-C8 89°	0.034